Conformers of C1CS[C@H]2[C@H](C1)CCC[C@@H]1CCSCC[C@@H]12 (calculated, isolated molecules, atoms numbered as in the SMILES, hydrogens last, ±0.4 kJ/mol):

conformer: shape | energy above the lowest (kJ/mol)
1: differs in other angles | 0.00
2: C16 on C4 equatorial; C7 on C5 equatorial | 2.35
3: C16 on C4 equatorial; C7 on C5 equatorial | 9.10
4: differs in other angles | 13.00
5: differs in other angles | 17.77